## Geometry, computed (isolated molecules, Å, at the energy minimum)

38
C14H18N4O2
H -2.67 -0.68 -0.35
H -0.70 3.64 -3.51
N -0.21 1.86 -2.63
C -0.12 -2.45 0.80
H 0.97 0.37 0.10
H -0.74 0.97 1.36
C 1.78 -0.33 -1.75
H -0.22 -2.39 2.91
C -0.26 -1.68 2.08
H 2.37 2.35 2.94
H -0.90 -0.73 -2.03
C 0.64 0.28 -0.94
H 1.12 4.38 0.69
C -0.62 -0.62 -0.98
H -2.09 0.92 -0.78
H -2.40 -1.51 2.01
C 0.23 -4.08 -0.68
H 2.67 0.30 -1.70
H 0.42 -4.97 -1.26
H 0.45 -4.53 1.44
H -2.47 0.95 1.54
N -0.32 3.18 -2.70
C 0.54 2.92 -0.83
C -0.30 -1.97 -0.46
C 0.34 1.66 -1.43
C 0.23 -3.83 0.65
O -0.09 -2.97 -1.37
C -1.82 0.00 -0.25
C -1.62 0.34 1.23
H -1.62 -0.48 3.20
N 1.56 2.45 1.27
N 0.12 3.87 -1.67
C -1.54 -0.86 2.18
H 2.04 -1.32 -1.37
C 1.10 3.32 0.45
O 2.04 3.08 2.42
H 1.50 -0.43 -2.80
H 0.60 -1.01 2.22

Structure: C[C@@H](c1n[nH]nc1/C=N/O)[C@@H]1CCCCc2ccoc21

38
C14H18N4O2
C 1.17 0.10 -0.41
N -3.07 -1.65 -0.95
H -2.05 1.24 -2.40
H -2.05 3.16 0.18
C -2.77 0.54 -2.03
C 2.68 -0.61 1.56
H 0.86 -1.56 0.92
H -2.55 -3.43 -0.11
N -2.23 -2.57 -0.52
C 0.40 1.13 0.37
H 1.19 -0.59 3.11
O -0.66 1.71 -0.28
H 2.13 -0.82 -2.79
C 0.35 -0.41 -1.62
H 0.06 0.48 -2.19
H 2.04 0.60 -0.85
H -0.68 3.32 2.55
C -0.48 2.68 1.71
H -4.60 -0.71 -1.35
C 1.70 -1.03 0.47
C 1.18 -1.30 -2.54
N -3.99 0.92 -2.18
C -0.93 -1.10 -1.24
H 2.50 2.06 2.38
C 0.56 1.70 1.60
H 2.77 -0.02 3.62
C 1.62 1.46 2.63
H 3.43 0.07 1.15
H 2.21 -1.74 -0.18
O -4.99 0.10 -1.73
C -2.27 -0.69 -1.43
H 0.64 -1.49 -3.47
N -0.94 -2.30 -0.67
C 2.05 0.02 2.80
H 1.39 -2.26 -2.08
C -1.18 2.64 0.55
H 3.23 -1.50 1.87
H 1.25 1.85 3.58

Structure: C[C@@H](c1n[nH]nc1/C=N\O)[C@@H]1CCCCc2ccoc21